# Computed isomers (isolated molecules, 298.15 K)

## C10H8ClNO2 (±0.6 kcal/mol)

isomer,enthalpy above the lowest of these (kcal/mol)
COC(=O)c1c[nH]c2cc(Cl)ccc12,0.0
CC(=O)Nc1cc2ccc(Cl)cc2o1,4.9
CC(=O)Oc1c[nH]c2cc(Cl)ccc12,5.1
CC(=O)Oc1ccc2c(Cl)c[nH]c2c1,5.2
O=C(O)/N=C/C=C/c1ccc(Cl)cc1,15.7
C#CCN(C(=O)O)c1ccc(Cl)cc1,40.4
CC#CN(C(=O)O)c1ccc(Cl)cc1,40.6
O=[N+]([O-])c1ccc(/C=C/C=C\Cl)cc1,91.9

## C12H17N3O4S2 (±0.3 kcal/mol)

isomer,enthalpy above the lowest of these (kcal/mol)
NS(=O)(=O)c1ncncc1S[C@@H]1CO[C@@H]2CCOCC[C@H]21,0.0
NS(=O)(=O)c1ncncc1S[C@@H]1CO[C@H]2CCOCC[C@H]21,0.6
NS(=O)(=O)c1ncncc1S[C@@H]1CO[C@H]2CCOCC[C@@H]21,1.7
NS(=O)(=O)c1ncncc1S[C@@H]1CO[C@@H]2CCOCC[C@@H]21,2.6

## C8H15NOS3 (±0.2 kcal/mol)

isomer,enthalpy above the lowest of these (kcal/mol)
CSC/C(=N/O)[C@@H]1CCSC[C@H]1S,0.0
CSC/C(=N\O)[C@@H]1CCSC[C@H]1S,0.3
CSC/C(=N/O)[C@@H]1CCSC[C@@H]1S,2.5

## C11H17N7O4S (±0.3 kcal/mol)

isomer,enthalpy above the lowest of these (kcal/mol)
NNCC(=O)N[C@@H]1CC[C@@H](CC(=O)c2nnn(C(=O)O)n2)CS1,0.0
NNCC(=O)N[C@@H]1CC[C@H](CC(=O)c2nnn(C(=O)O)n2)CS1,1.3

## C12H16ClN3O2 (±0.3 kcal/mol)

isomer,enthalpy above the lowest of these (kcal/mol)
CCc1ncncc1NC(=O)[C@@H]1C[C@H](OC)[C@H]1Cl,0.0
CCc1ncncc1NC(=O)[C@@H]1C[C@@H](OC)[C@@H]1Cl,1.3
CCc1ncncc1NC(=O)[C@@H]1C[C@@H](OC)[C@H]1Cl,2.6
CCc1ncncc1NC(=O)[C@@H]1C[C@H](OC)[C@@H]1Cl,4.5

## C13H14ClN5O (±0.9 kcal/mol)

isomer,enthalpy above the lowest of these (kcal/mol)
NCc1cnc2c(C(=O)NC3(Cl)CNC3)cccc2n1,0.0
CNc1cc(Cl)c(NC(=O)C/N=N/c2ccccc2)[nH]1,17.8
C=C[C@@]1(N)N[C@H](Cl)C[C@@H]1/N=N/c1cc2cnccc2o1,40.7

## C18H28N2O2S2 (±0.3 kcal/mol)

isomer,enthalpy above the lowest of these (kcal/mol)
CN[C@@H]1CCS[C@@H]1OC(=O)c1nc2c(s1)CCC[C@H](C(C)(C)C)C2,0.0
CN[C@@H]1CCS[C@H]1OC(=O)c1nc2c(s1)CCC[C@H](C(C)(C)C)C2,0.8
CN[C@@H]1CCS[C@@H]1OC(=O)c1nc2c(s1)CCC[C@@H](C(C)(C)C)C2,1.1
CN[C@@H]1CCS[C@H]1OC(=O)c1nc2c(s1)CCC[C@@H](C(C)(C)C)C2,1.5

## C5H8ClNO2 (±0.19 kcal/mol)

isomer,enthalpy above the lowest of these (kcal/mol)
CCC(=O)O/N=C/CCl,0.0
CCC(=O)O/N=C\CCl,0.5